## Geometry, computed (isolated molecules, Å, at the energy minimum)

### C#C[C@@H]1C[C@@H]2[C@@H]1[C@@H](C#C)N([P@@](C)[C@H](/C=N\O)[C@H](F)CO)CN2C, C16H23FN3O2P

46
C#C[C@@H]1C[C@@H]2[C@@H]1[C@@H](C#C)N([P@@](C)[C@H](/C=N\O)[C@H](F)CO)CN2C
C 0.8835 1.6811 -5.0579
C 0.3029 0.9063 -4.3395
C -0.4355 -0.0296 -3.5059
C -1.7346 0.6031 -2.8761
C -0.8496 0.9823 -1.6780
C 0.0345 -0.1952 -2.0280
C 1.3617 -0.1755 -1.2782
C 2.2763 0.9010 -1.6790
C 3.0291 1.7960 -1.9706
N 0.9379 -0.0316 0.1280
P 1.5847 -1.0672 1.3066
C 2.4349 0.0920 2.4469
C 0.0389 -1.4342 2.3236
C 0.3483 -1.5327 3.7802
N 0.1468 -0.6402 4.6715
O -0.4064 0.5330 4.1161
C -0.6641 -2.7066 1.8667
F 0.2016 -3.7882 2.0291
C -1.1236 -2.6931 0.4195
O -2.1361 -1.7414 0.2009
C 0.0918 1.1052 0.4164
N -1.2107 0.9894 -0.2729
C -2.0637 2.1187 0.0699
H 1.4108 2.3603 -5.6804
H -0.5804 -0.9639 -4.0428
H -2.2145 1.4004 -3.4358
H -2.4449 -0.1815 -2.6201
H -0.3233 1.9155 -1.9367
H -0.4846 -1.0893 -1.6828
H 1.8857 -1.1289 -1.3595
H 3.6937 2.5763 -2.2477
H 3.2292 0.5695 1.8735
H 2.8912 -0.4661 3.2640
H 1.7790 0.8527 2.8683
H -0.6634 -0.6125 2.1869
H 0.7788 -2.4472 4.1699
H -0.5456 1.0714 4.8984
H -1.5276 -2.8909 2.5093
H -0.2547 -2.5462 -0.2300
H -1.5416 -3.6734 0.1940
H -1.7630 -0.8428 0.1152
H -0.0847 1.1683 1.4888
H 0.5880 2.0375 0.0981
H -1.5940 3.0798 -0.1798
H -3.0009 2.0380 -0.4769
H -2.2813 2.1005 1.1368

Rotational constants (GHz): 0.407, 0.170, 0.161

### C#C[C@@H]1C[C@@H]2[C@H]1[C@@H](OCC1CCCCCC1)O[C@@]2(Cl)C(F)(F)F, C17H22ClF3O2

45
C#C[C@@H]1C[C@@H]2[C@H]1[C@@H](OCC1CCCCCC1)O[C@@]2(Cl)C(F)(F)F
C -6.0263 1.7543 1.3049
C -5.2955 1.0460 0.6579
C -4.3998 0.1748 -0.0793
C -4.5285 -1.3588 0.1150
C -2.9918 -1.4543 0.1231
C -2.9317 0.0627 0.4140
C -1.8534 0.6241 -0.4696
O -0.6811 0.6893 0.2581
C 0.4240 1.1983 -0.4855
C 1.6162 1.3457 0.4398
C 2.7929 1.9399 -0.3479
C 3.6786 0.9396 -1.0966
C 4.8092 0.3801 -0.2343
C 4.3837 -0.5881 0.8637
C 3.2880 -0.0842 1.8015
C 1.9179 0.0115 1.1273
O -1.7536 -0.3009 -1.5649
C -2.2752 -1.5522 -1.2403
Cl -3.3326 -2.0716 -2.5881
C -1.1236 -2.5700 -1.1924
F -0.4426 -2.6061 -2.3293
F -1.5767 -3.7967 -0.9330
F -0.2724 -2.2401 -0.2185
H -6.6731 2.3832 1.8644
H -4.4182 0.4207 -1.1428
H -4.9152 -1.5848 1.1062
H -5.0772 -1.9170 -0.6361
H -2.5419 -2.1373 0.8368
H -2.8007 0.3362 1.4558
H -2.0832 1.5872 -0.9345
H 0.1476 2.1687 -0.9138
H 0.6572 0.5143 -1.3070
H 1.3366 2.0694 1.2113
H 2.3912 2.6723 -1.0535
H 3.4280 2.5080 0.3350
H 3.0785 0.1235 -1.5092
H 4.1268 1.4482 -1.9516
H 5.3379 1.2252 0.2177
H 5.5327 -0.1262 -0.8769
H 5.2669 -0.8527 1.4492
H 4.0304 -1.5159 0.4035
H 3.2161 -0.7806 2.6383
H 3.5710 0.8813 2.2323
H 1.8344 -0.7961 0.3942
H 1.1283 -0.1712 1.8553

Rotational constants (GHz): 0.378, 0.143, 0.119

### C#C[C@@H]1C[C@@H]2[C@H]1NCN2Cc1[nH]c(Br)cc1C(C)=O, C14H16BrN3O

35
C#C[C@@H]1C[C@@H]2[C@H]1NCN2Cc1[nH]c(Br)cc1C(C)=O
C 3.8294 0.0902 -3.8885
C 3.4935 0.4011 -2.7723
C 3.0464 0.7431 -1.4351
C 3.0512 -0.4076 -0.3861
C 1.5359 -0.2224 -0.1467
C 1.4974 0.8730 -1.2592
N 0.9956 2.0540 -0.5698
C 1.3680 1.8559 0.8506
N 1.1870 0.4427 1.0984
C -0.0678 0.0183 1.7155
C -1.3101 0.0166 0.8635
N -1.5073 0.9087 -0.1441
C -2.7229 0.6791 -0.7267
Br -3.2824 1.7153 -2.1706
C -3.3407 -0.3608 -0.0940
C -2.4406 -0.7923 0.9325
C -2.6578 -1.8837 1.8845
C -3.9164 -2.6992 1.7148
O -1.8654 -2.1332 2.7799
H 4.1361 -0.1776 -4.8689
H 3.5690 1.6352 -1.0868
H 3.3102 -1.3705 -0.8182
H 3.6621 -0.2244 0.4945
H 0.9229 -1.1082 -0.2916
H 0.9273 0.6632 -2.1617
H 1.3753 2.9114 -0.9522
H 0.7411 2.4562 1.5078
H 2.4161 2.1260 1.0224
H -0.2290 0.6497 2.5915
H 0.0589 -0.9901 2.1005
H -0.7881 1.5704 -0.4602
H -4.3098 -0.7606 -0.3335
H -3.9328 -3.4889 2.4593
H -4.7925 -2.0617 1.8362
H -3.9599 -3.1289 0.7142

Rotational constants (GHz): 0.335, 0.209, 0.148